Electron affinities of radicals, computed (isolated molecules, 298.15 K, from a machine-learned potential, ±2 kJ/mol)

| radical | anion | electron affinity (kJ/mol) |
| --- | --- | --- |
| [O]C(=O)c1ccc(F)s1 | O=C([O-])c1ccc(F)s1 | 379 |
| CSC1CCCC([NH])C1 | CSC1CCCC([NH-])C1 | 104 |